Distorted molecules: calculated positions (bohr), relaxed positions (bohr), forces (hartree/bohr, ±0.00018) and work on the way back, half of force times distance (hartree); atoms in the order of the SMILES, hydrogens last

CC(=O)NC(=O)/C=C/[C@@H](O)C1CC1

{"atoms": ["C", "C", "O", "N", "C", "O", "C", "C", "C", "O", "C", "C", "C", "H", "H", "H", "H", "H", "H", "H", "H", "H", "H", "H", "H", "H"],
 "positions": [[2.319, -9.023, 0.021], [2.021, -7.355, 2.476], [2.383, -8.448, 4.673], [1.158, -5.03, 2.67], [0.477, -3.602, 0.455], [0.626, -4.032, -1.782], [-0.417, -1.101, 1.302], [-0.991, 0.676, -0.51], [-1.896, 3.415, 0.06], [-2.197, 3.731, 2.766], [-0.01, 5.352, -0.951], [-1.134, 7.831, -1.519], [-0.426, 6.079, -3.787], [3.685, -8.001, -1.091], [0.5, -8.912, -0.972], [2.815, -10.723, 0.459], [0.954, -4.204, 4.175], [-0.497, -0.369, 3.099], [-0.737, 0.393, -2.421], [-3.878, 3.638, -0.751], [-2.26, 5.456, 3.191], [1.743, 5.104, -0.259], [0.035, 9.5, -1.214], [-3.157, 8.224, -1.128], [1.134, 6.609, -4.816], [-1.898, 5.289, -4.743]],
 "relaxed_positions": [[2.271, -8.894, 0.087], [1.952, -7.549, 2.555], [2.395, -8.508, 4.585], [1.089, -5.051, 2.529], [0.476, -3.509, 0.502], [0.651, -4.166, -1.687], [-0.414, -0.971, 1.297], [-1.003, 0.748, -0.445], [-1.896, 3.362, 0.119], [-2.151, 3.637, 2.77], [-0.121, 5.3, -0.969], [-1.134, 7.901, -1.518], [-0.475, 6.14, -3.651], [3.622, -7.9, -1.099], [0.498, -8.921, -0.951], [2.912, -10.795, 0.497], [0.909, -4.322, 4.28], [-0.59, -0.536, 3.286], [-0.809, 0.252, -2.423], [-3.744, 3.61, -0.801], [-2.373, 5.404, 3.107], [1.796, 5.171, -0.274], [0.086, 9.499, -1.179], [-3.119, 8.234, -1.165], [1.191, 6.544, -4.751], [-2.021, 5.317, -4.701]],
 "forces": [[-0.0461, 0.1482, -0.0031], [0.0214, -0.123, 0.1021], [-0.0034, 0.0325, -0.081], [-0.004, -0.0081, -0.1771], [-0.0011, 0.0356, 0.0309], [0.0074, -0.0295, 0.0118], [-0.0128, 0.038, -0.0757], [-0.0055, 0.0161, 0.0659], [-0.0066, -0.0159, 0.0151], [0.0068, -0.0316, -0.0139], [-0.087, -0.0177, -0.045], [-0.0026, 0.019, -0.014], [0.0054, 0.0244, 0.0859], [0.005, -0.0039, -0.0111], [0.0074, -0.0034, -0.0002], [0.0304, -0.0998, 0.0325], [-0.01, 0.0418, 0.0992], [-0.0031, 0.0012, 0.0474], [0.0027, -0.0146, -0.0385], [0.0268, 0.0001, -0.0008], [-0.0004, 0.0204, -0.0017], [0.0594, -0.0017, 0.0208], [-0.0022, -0.0051, -0.004], [0.0164, -0.0094, -0.0031], [0.0322, 0.0098, -0.0203], [-0.0366, -0.0232, -0.022]],
 "work": [[0.0106], [0.0152], [0.0026], [0.0127], [0.0024], [0.0026], [0.0026], [0.0028], [0.0009], [0.0016], [0.0057], [0.0007], [0.0065], [-0.0003], [0.0], [0.0057], [0.003], [0.0045], [0.001], [0.0018], [-0.0004], [0.0014], [-0.0001], [0.0003], [-0.0001], [0.0015]]}

Sum of the work: 0.0849 hartree. Energy above the relaxed shape: 0.0852 hartree

N#Cc1ccc(/C=C\[C@@H]2C[C@H]2C(N)=O)cc1

{"atoms": ["N", "C", "C", "C", "C", "C", "C", "C", "C", "C", "C", "C", "N", "O", "C", "C", "H", "H", "H", "H", "H", "H", "H", "H", "H", "H", "H", "H"],
 "positions": [[-6.916, -3.668, 8.276], [-5.812, -3.461, 6.395], [-4.444, -3.22, 4.07], [-5.239, -4.543, 1.932], [-3.893, -4.321, -0.302], [-1.755, -2.769, -0.467], [-0.393, -2.624, -2.88], [0.865, -0.633, -3.822], [1.049, 1.9, -2.692], [2.056, 4.053, -4.212], [3.67, 2.964, -2.14], [3.898, 4.453, 0.236], [6.139, 4.206, 1.472], [2.178, 5.747, 1.048], [-0.965, -1.482, 1.706], [-2.246, -1.615, 4.087], [-6.893, -5.735, 2.035], [-4.505, -5.354, -1.956], [-0.469, -4.32, -4.025], [1.799, -0.879, -5.63], [-0.337, 2.413, -1.285], [2.642, 3.677, -6.128], [1.254, 5.891, -3.844], [5.26, 1.807, -2.689], [7.613, 3.335, 0.672], [6.431, 5.297, 2.997], [0.726, -0.342, 1.658], [-1.67, -0.698, 5.621]],
 "relaxed_positions": [[-6.916, -3.668, 8.276], [-5.812, -3.461, 6.395], [-4.444, -3.22, 4.07], [-5.239, -4.543, 1.932], [-3.893, -4.321, -0.302], [-1.755, -2.769, -0.467], [-0.393, -2.624, -2.88], [0.865, -0.633, -3.822], [1.049, 1.9, -2.692], [2.056, 4.053, -4.212], [3.67, 2.964, -2.14], [3.898, 4.453, 0.236], [6.139, 4.206, 1.472], [2.178, 5.747, 1.048], [-0.965, -1.482, 1.706], [-2.296, -1.695, 3.953], [-6.893, -5.735, 2.035], [-4.505, -5.354, -1.956], [-0.469, -4.32, -4.025], [1.799, -0.879, -5.63], [-0.337, 2.413, -1.285], [2.642, 3.677, -6.128], [1.254, 5.891, -3.844], [5.26, 1.807, -2.689], [7.613, 3.335, 0.672], [6.431, 5.297, 2.997], [0.726, -0.342, 1.658], [-1.67, -0.698, 5.621]],
 "forces": [[0.0008, 0.0005, -0.0007], [-0.0038, -0.0024, 0.0011], [0.0211, 0.0201, 0.0151], [0.0047, 0.0036, 0.0], [0.0005, 0.0003, 0.0002], [-0.0028, 0.0, 0.0058], [0.0007, 0.0006, 0.0002], [-0.0003, -0.0003, -0.0002], [0.0006, 0.0007, 0.0], [-0.0004, -0.0002, 0.0011], [-0.0008, 0.0004, 0.0], [-0.0002, -0.0001, -0.0002], [-0.0004, 0.0006, 0.0007], [0.0003, -0.0002, -0.0001], [-0.0046, 0.0075, 0.0332], [-0.0404, -0.0665, -0.1136], [0.0002, 0.0004, 0.0009], [-0.0001, -0.0002, -0.0002], [0.0, 0.0, 0.0001], [0.0, 0.0, 0.0], [0.0, -0.0001, 0.0], [0.0002, -0.0002, -0.0008], [0.0002, 0.0, 0.0], [0.0002, -0.0002, 0.0], [0.0004, -0.0002, -0.0003], [0.0, -0.0003, -0.0003], [0.0015, 0.0, -0.0028], [0.0226, 0.0362, 0.0607]],
 "work": [[0.0], [0.0], [0.0], [0.0], [0.0], [0.0], [0.0], [0.0], [0.0], [0.0], [0.0], [0.0], [0.0], [0.0], [0.0], [0.0113], [0.0], [0.0], [0.0], [0.0], [0.0], [0.0], [0.0], [0.0], [0.0], [0.0], [0.0], [0.0]]}

Sum of the work: 0.0113 hartree. Energy above the relaxed shape: 0.0108 hartree

CC(=O)N/C=C\C=C/c1ccc(C)cc1

{"atoms": ["C", "C", "O", "N", "C", "C", "C", "C", "C", "C", "C", "C", "C", "C", "C", "H", "H", "H", "H", "H", "H", "H", "H", "H", "H", "H", "H", "H", "H", "H"],
 "positions": [[1.03, -4.816, -2.081], [-1.744, -4.467, -1.544], [-3.414, -5.306, -2.875], [-2.233, -3.119, 0.624], [-4.644, -2.464, 1.377], [-5.19, -0.894, 3.301], [-3.42, 0.33, 5.032], [-1.031, 1.495, 4.819], [0.17, 1.931, 2.231], [2.816, 2.001, 2.22], [4.152, 2.455, 0.01], [2.896, 2.889, -2.268], [4.346, 3.346, -4.664], [0.261, 2.872, -2.249], [-1.085, 2.397, -0.046], [2.069, -3.063, -1.771], [1.799, -6.255, -0.825], [1.257, -5.434, -4.021], [-0.76, -2.348, 1.544], [-6.109, -3.35, 0.267], [-7.172, -0.691, 3.747], [-4.049, 0.346, 6.984], [-0.141, 2.045, 6.289], [3.827, 1.689, 3.972], [6.198, 2.488, 0.055], [3.137, 4.156, -6.116], [5.921, 4.632, -4.341], [5.125, 1.584, -5.401], [-0.757, 3.237, -3.985], [-3.128, 2.39, -0.084]],
 "relaxed_positions": [[1.03, -4.816, -2.081], [-1.744, -4.467, -1.544], [-3.414, -5.306, -2.875], [-2.233, -3.119, 0.624], [-4.644, -2.464, 1.377], [-5.19, -0.894, 3.301], [-3.42, 0.33, 5.032], [-1.151, 1.421, 4.618], [0.17, 1.931, 2.231], [2.816, 2.001, 2.22], [4.152, 2.455, 0.01], [2.896, 2.889, -2.268], [4.346, 3.346, -4.664], [0.261, 2.872, -2.249], [-1.085, 2.397, -0.046], [2.069, -3.063, -1.771], [1.799, -6.255, -0.825], [1.257, -5.434, -4.021], [-0.76, -2.348, 1.544], [-6.109, -3.35, 0.267], [-7.172, -0.691, 3.747], [-4.049, 0.346, 6.984], [-0.141, 2.045, 6.289], [3.827, 1.689, 3.972], [6.198, 2.488, 0.055], [3.137, 4.156, -6.116], [5.921, 4.632, -4.341], [5.125, 1.584, -5.401], [-0.757, 3.237, -3.985], [-3.128, 2.39, -0.084]],
 "forces": [[0.0003, 0.0001, 0.0001], [-0.0004, -0.0007, -0.0009], [0.0002, 0.0002, 0.0003], [-0.0014, 0.0008, 0.0013], [0.0009, -0.0005, -0.0014], [0.0077, 0.0028, -0.0013], [0.0442, 0.0238, 0.0185], [-0.1134, -0.0655, -0.1555], [0.0071, 0.0035, 0.0337], [0.0009, 0.0003, -0.004], [0.0021, -0.0005, -0.0007], [-0.0003, 0.0002, 0.0007], [0.0004, 0.0, -0.0003], [0.0011, -0.0011, 0.0007], [-0.0045, -0.0008, 0.0056], [-0.0001, -0.0001, 0.0], [0.0, 0.0, 0.0001], [-0.0001, -0.0001, -0.0002], [0.0004, 0.0003, 0.0004], [0.0001, -0.0002, 0.0003], [-0.0001, 0.0005, 0.0011], [-0.005, -0.002, 0.0008], [0.0605, 0.038, 0.1018], [0.0002, 0.0003, -0.0005], [-0.0003, 0.0, -0.0003], [0.0, 0.0, -0.0001], [-0.0001, -0.0002, -0.0001], [-0.0002, 0.0003, 0.0001], [-0.0002, -0.0001, 0.0002], [0.0, 0.0005, -0.0002]],
 "work": [[0.0], [0.0], [0.0], [0.0], [0.0], [0.0], [0.0], [0.0249], [0.0], [0.0], [0.0], [0.0], [0.0], [0.0], [0.0], [0.0], [0.0], [0.0], [0.0], [0.0], [0.0], [0.0], [0.0], [0.0], [0.0], [0.0], [0.0], [0.0], [0.0], [0.0]]}

Sum of the work: 0.0249 hartree. Energy above the relaxed shape: 0.0230 hartree